# Calculated conformers of COC(=O)[C@@H]1[C@H](P(C)C)[C@@H](NC(=O)Nc2ccccc2)CC[C@@H]1F (gas phase, atoms numbered as in the SMILES, hydrogens last, machine-learned potential, ±0.1 kcal/mol)

conformer: shape | ΔE (kcal/mol)
1: C1-O2-C3-O4 0°; O2-C3-C5-C6 66°; C5-C6-P7-C8 33°; C6-C10-N11-C12 -127°; C10-N11-C12-O13 -4°; C3 on C5 axial; P7 on C6 equatorial; N11 on C10 equatorial; F24 on C23 equatorial | 0.00
2: C1-O2-C3-O4 -1°; O2-C3-C5-C6 67°; C5-C6-P7-C8 -70°; C6-C10-N11-C12 -126°; C10-N11-C12-O13 -13°; C3 on C5 axial; P7 on C6 equatorial; N11 on C10 equatorial; F24 on C23 equatorial | 1.08
3: C1-O2-C3-O4 1°; O2-C3-C5-C6 -136°; C5-C6-P7-C8 149°; C6-C10-N11-C12 -168°; C10-N11-C12-O13 -154°; C3 on C5 axial; P7 on C6 equatorial; N11 on C10 equatorial; F24 on C23 equatorial | 1.56
4: C1-O2-C3-O4 -3°; O2-C3-C5-C6 -111°; C5-C6-P7-C8 59°; C6-C10-N11-C12 -110°; C10-N11-C12-O13 -1°; C3 on C5 axial; P7 on C6 equatorial; N11 on C10 equatorial; F24 on C23 equatorial | 1.99
5: C1-O2-C3-O4 -2°; O2-C3-C5-C6 -47°; C5-C6-P7-C8 148°; C6-C10-N11-C12 -159°; C10-N11-C12-O13 -10°; C3 on C5 equatorial; P7 on C6 axial; N11 on C10 axial; F24 on C23 axial | 3.06